Calculated enthalpies of isomers (isolated molecules, 298.15 K):

C6H9BO3S (±2 kJ/mol):

isomer,relative enthalpy (kJ/mol)
OB(O)C[C@@H](O)c1cccs1,0.0
CC#CCSC(=O)CB(O)O,111.8
C=C[C@@H](S/C=C/C=O)B(O)O,127.9
C=C[C@@H](C=O)S/C=C/B(O)O,138.7

C8H13F3OS (±1 kJ/mol):

isomer,relative enthalpy (kJ/mol)
CS[C@H]1CC[C@H](OC(F)(F)F)CC1,0.0
CS[C@H]1CC[C@@H](OC(F)(F)F)CC1,1.5